# Tautomeric equilibria (calculated, gas phase, 298.15 K, machine-learned potential, ±0.4 kcal/mol)

tautomer A: tautomer B | ΔH (A to B) (kcal/mol) | ΔG (A to B) (kcal/mol)
- NC(=O)c1cc[nH]n1: NC(=O)C1C=CN=N1 | 29.7 | 29.8
- NC(=O)c1cc[nH]n1: NC(=O)c1ccn[nH]1 | 1.1 | 0.5
- NC(=O)c1cc[nH]n1: N=C(O)C1C=CN=N1 | 43.6 | 43.9
- NC(=O)c1cc[nH]n1: N=C(O)c1cc[nH]n1 | 12.6 | 13.4
- NCc1cc(Br)[nH]n1: NCc1cc(Br)n[nH]1 | -2.2 | -1.9
- NCc1cc(C(=O)O)n[nH]1: NCc1cc(C(=O)O)[nH]n1 | 0.7 | 0.3
- NCc1cc(C(=O)O)n[nH]1: NCC1=CC(=C(O)O)N=N1 | 32.3 | 32.2
- NCc1cc(C(=O)O)n[nH]1: NCC1=CC(C(=O)O)N=N1 | 32.3 | 31.8
- NCc1cc(C2CC2)[nH]n1: NCc1cc(C2CC2)n[nH]1 | -1.8 | -1.4